Bonds broken and formed (computed, isolated molecules, 298.15 K, bond dissociation enthalpies in kcal/mol, machine-learned potential, ±0.5 kcal/mol)

C=Cc1nc(O)cs1 + C → C=Cc1nc(OC)cs1 + [H][H]; broken O-H in C=Cc1nc(O)cs1 83.9, C-H in C 104.7; formed O-C in C=Cc1nc(OC)cs1 60.5, H-H in [H][H] 104.1; ΔH 188.6 - 164.6 = 24.0 kcal/mol